Calculated positions (Å), a relaxed molecule. Atoms in the order of the SMILES, hydrogens last

Positions:
C1 2.706 1.216 -1.375
S2 1.348 0.269 -2.080
O3 0.074 0.986 -1.797
C4 1.454 -1.087 -0.810
O5 2.446 -1.747 -0.715
C6 0.171 -1.237 -0.036
C7 -0.087 0.041 0.749
O8 0.835 0.614 1.286
C9 -1.500 0.561 0.835
C10 -2.466 -0.450 1.383
O11 -2.214 -1.598 1.643
O12 -3.686 0.088 1.553
H13 2.860 2.072 -2.026
H14 2.432 1.524 -0.369
H15 3.584 0.574 -1.370
H16 -0.649 -1.444 -0.721
H17 0.275 -2.066 0.661
H18 -1.517 1.458 1.450
H19 -1.816 0.839 -0.173
H20 -4.248 -0.613 1.908

Bonds of each atom but hydrogen, with their lengths:
C1: S2 1.799, H13 1.086, H14 1.087, H15 1.088
S2: C1 1.799, O3 1.489, C4 1.861
O3: S2 1.489
C4: S2 1.861, O5 1.195, C6 1.506
O5: C4 1.195
C6: C4 1.506, C7 1.522, H16 1.088, H17 1.088
C7: C6 1.522, O8 1.211, C9 1.508
O8: C7 1.211
C9: C7 1.508, C10 1.502, H18 1.088, H19 1.092
C10: C9 1.502, O11 1.204, O12 1.344
O11: C10 1.204
O12: C10 1.344, H20 0.966

Double bonds: S2=O3, C4=O5, C7=O8, C10=O11

SMILES: C[S@](=O)C(=O)CC(=O)CC(=O)O